## Calculated electron affinities of radicals (isolated molecules, 298.15 K, machine-learned potential, ±0.4 kcal/mol)

radical	anion	electron affinity (kcal/mol)
CCC([NH])=S	CCC([NH-])=S	63.8